Calculated effects of one substituent (gas phase, 298.15 K, ±1.9 kJ/mol)

**Bond dissociation enthalpy**

substituent: molecule, product, bond dissociation enthalpy (kJ/mol)
- acetyl: CC(=O)c1cocc1C, CC(=O)c1[c]occ1C + [H], 497
- tert-butyl: Cc1cocc1C(C)(C)C, Cc1co[c]c1C(C)(C)C + [H], 497
- dimethylamino: Cc1cocc1N(C)C, Cc1co[c]c1N(C)C + [H], 498
- aminomethyl: Cc1cocc1CN, Cc1co[c]c1CN + [H], 499
- formyl: Cc1cocc1C=O, Cc1co[c]c1C=O + [H], 499
- hydroxymethyl: Cc1cocc1CO, Cc1co[c]c1CO + [H], 499
- ethyl: CCc1cocc1C, CCc1[c]occ1C + [H], 499
- H: Cc1ccoc1, Cc1c[c]oc1 + [H], 500
- methyl: Cc1cocc1C, Cc1[c]occ1C + [H], 500
- benzyl: Cc1cocc1Cc1ccccc1, Cc1co[c]c1Cc1ccccc1 + [H], 500
- methylthio: CSc1cocc1C, CSc1[c]occ1C + [H], 502
- methoxycarbonyl: COC(=O)c1cocc1C, COC(=O)c1[c]occ1C + [H], 503
- methoxy: COc1cocc1C, COc1[c]occ1C + [H], 503
- carboxy: Cc1cocc1C(=O)O, Cc1co[c]c1C(=O)O + [H], 504
- hydroxy: Cc1cocc1O, Cc1co[c]c1O + [H], 504
- bromo: Cc1cocc1Br, Cc1co[c]c1Br + [H], 507
- chloro: Cc1cocc1Cl, Cc1co[c]c1Cl + [H], 507
- fluoro: Cc1cocc1F, Cc1co[c]c1F + [H], 508
- methylsulfonyl: Cc1cocc1S(C)(=O)=O, Cc1co[c]c1S(C)(=O)=O + [H], 509
- nitro: Cc1cocc1[N+](=O)[O-], Cc1co[c]c1[N+](=O)[O-] + [H], 510

substituent: molecule, product, bond dissociation enthalpy (kJ/mol)
- 2-thienyl: CS(=O)NC(=S)Nc1cccs1, CS(=O)N[C]=S + [NH]c1cccs1, 289
- ethynyl: C#CNC(=S)NS(C)=O, C#C[NH] + CS(=O)N[C]=S, 306
- isopropenyl: C=C(C)NC(=S)NS(C)=O, C=C(C)[NH] + CS(=O)N[C]=S, 316
- 4-methoxyphenyl: COc1ccc(NC(=S)NS(C)=O)cc1, COc1ccc([NH])cc1 + CS(=O)N[C]=S, 317
- bromo: CS(=O)NC(=S)NBr, CS(=O)N[C]=S + [NH]Br, 326
- H: CS(=O)NC(N)=S, CS(=O)N[C]=S + [NH2], 388
- hydroxymethyl: CS(=O)NC(=S)NCO, CS(=O)N[C]=S + [NH]CO, 388

**Proton affinity**

substituent: molecule, product, proton affinity (kJ/mol)
- cyano: N#Cc1ccc(Br)nn1, N#Cc1ccc(Br)n[nH+]1, 842
- fluoro: Fc1ccc(Br)nn1, Fc1ccc(Br)n[nH+]1, 858
- trifluoromethyl: FC(F)(F)c1ccc(Br)nn1, FC(F)(F)c1ccc(Br)n[nH+]1, 859
- methylsulfonyl: CS(=O)(=O)c1ccc(Br)nn1, CS(=O)(=O)c1ccc(Br)n[nH+]1, 870
- formyl: O=Cc1ccc(Br)nn1, O=Cc1ccc(Br)n[nH+]1, 872
- chloro: Clc1ccc(Br)nn1, Clc1ccc(Br)n[nH+]1, 877
- carboxy: O=C(O)c1ccc(Br)nn1, O=C(O)c1ccc(Br)n[nH+]1, 880
- hydroxy: Oc1ccc(Br)nn1, Oc1ccc(Br)n[nH+]1, 884
- H: Brc1cccnn1, Brc1ccc[nH+]n1, 896
- ethynyl: C#Cc1ccc(Br)nn1, C#Cc1ccc(Br)n[nH+]1, 903
- acetoxy: CC(=O)Oc1ccc(Br)nn1, CC(=O)Oc1ccc(Br)n[nH+]1, 916
- vinyl: C=Cc1ccc(Br)nn1, C=Cc1ccc(Br)n[nH+]1, 917
- methyl: Cc1ccc(Br)nn1, Cc1ccc(Br)n[nH+]1, 918
- hydroxymethyl: OCc1ccc(Br)nn1, OCc1ccc(Br)n[nH+]1, 924
- amino: Nc1ccc(Br)nn1, Nc1ccc(Br)n[nH+]1, 927
- cyclopropyl: Brc1ccc(C2CC2)nn1, Brc1ccc(C2CC2)[nH+]n1, 928
- phenyl: Brc1ccc(-c2ccccc2)nn1, Brc1ccc(-c2ccccc2)[nH+]n1, 932
- tert-butyl: CC(C)(C)c1ccc(Br)nn1, CC(C)(C)c1ccc(Br)n[nH+]1, 936
- benzyl: Brc1ccc(Cc2ccccc2)nn1, Brc1ccc(Cc2ccccc2)[nH+]n1, 941
- aminomethyl: NCc1ccc(Br)nn1, NCc1ccc(Br)n[nH+]1, 947